Calculated vibrations (isolated molecules, harmonic)

C(=C/[C@@H]1NCCS1)/c1cc2c(cn1)CCCO2, C13H16N2OS:

Harmonic vibrations (cm^-1): 16, 40, 73, 76, 106, 130, 162, 198, 213, 276, 295, 334, 374, 389, 414, 448, 479, 497, 501, 543, 566, 611, 647, 695, 714, 731, 751, 767, 797, 806, 848, 880, 887, 888, 889, 938, 951, 955, 961, 977, 986, 1016, 1029, 1066, 1096, 1110, 1147, 1157, 1164, 1200, 1205, 1215, 1224, 1245, 1256, 1290, 1290, 1300, 1318, 1333, 1348, 1354, 1359, 1382, 1408, 1420, 1464, 1484, 1485, 1493, 1495, 1503, 1517, 1526, 1602, 1652, 1690, 3025, 3031, 3051, 3055, 3056, 3086, 3105, 3108, 3122, 3129, 3144, 3146, 3155, 3175, 3202, 3519
Zero-point energy: 172.6 kcal/mol
Entropy at 298.15 K (vibrations below 60 cm^-1 counted as 60): 510.1 J/(mol K)
Rotational constants (GHz): 1.372, 0.184, 0.171

C(=C/[C@@H]1O[C@@H]1/C=N/[C@@H]1CCCN1)/c1nncc2ccncc12, C16H17N5O:

Harmonic vibrations (cm^-1): 31, 38, 52, 61, 64, 75, 111, 129, 147, 174, 185, 217, 255, 273, 301, 338, 372, 394, 410, 448, 453, 474, 501, 518, 563, 571, 579, 626, 639, 666, 670, 731, 747, 789, 801, 818, 830, 834, 846, 852, 885, 897, 918, 925, 938, 940, 951, 960, 984, 994, 998, 1007, 1029, 1037, 1045, 1059, 1061, 1092, 1101, 1128, 1135, 1184, 1193, 1212, 1216, 1229, 1241, 1258, 1267, 1303, 1306, 1311, 1319, 1332, 1338, 1355, 1361, 1364, 1380, 1396, 1415, 1430, 1444, 1468, 1470, 1493, 1502, 1516, 1518, 1573, 1626, 1656, 1689, 1713, 3032, 3046, 3050, 3065, 3090, 3105, 3114, 3126, 3147, 3164, 3169, 3173, 3180, 3185, 3186, 3203, 3541
Zero-point energy: 197.7 kcal/mol
Entropy at 298.15 K (vibrations below 60 cm^-1 counted as 60): 580.1 J/(mol K)
Rotational constants (GHz): 0.350, 0.307, 0.208

C(=C/[C@@H]1O[C@@H]2CCCNCN[C@@H]12)/c1ccccc1, C15H20N2O:

Harmonic vibrations (cm^-1): 30, 42, 57, 71, 108, 139, 144, 199, 224, 253, 282, 318, 342, 366, 399, 411, 416, 439, 469, 491, 520, 533, 577, 624, 648, 654, 712, 722, 741, 786, 789, 822, 826, 858, 870, 912, 923, 949, 982, 994, 997, 1000, 1013, 1016, 1020, 1042, 1050, 1055, 1072, 1100, 1107, 1108, 1152, 1157, 1172, 1177, 1190, 1206, 1213, 1216, 1232, 1245, 1254, 1281, 1294, 1318, 1327, 1333, 1347, 1364, 1367, 1390, 1394, 1397, 1420, 1429, 1457, 1470, 1482, 1483, 1490, 1496, 1502, 1519, 1534, 1623, 1650, 1691, 2996, 2999, 3003, 3017, 3024, 3030, 3052, 3061, 3072, 3082, 3096, 3146, 3167, 3172, 3175, 3185, 3193, 3205, 3496, 3593
Zero-point energy: 207.7 kcal/mol
Entropy at 298.15 K (vibrations below 60 cm^-1 counted as 60): 524.5 J/(mol K)
Rotational constants (GHz): 0.953, 0.208, 0.182

C(=C/[C@@H]1O[C@@H]2CCCNCN[C@H]12)/c1ccccc1, C15H20N2O:

Harmonic vibrations (cm^-1): 31, 41, 50, 79, 115, 147, 186, 198, 217, 252, 260, 326, 341, 363, 394, 400, 414, 457, 487, 514, 523, 581, 610, 625, 647, 682, 708, 712, 736, 785, 792, 807, 832, 846, 865, 905, 916, 929, 946, 968, 991, 994, 1006, 1011, 1019, 1022, 1033, 1050, 1053, 1079, 1103, 1110, 1122, 1158, 1169, 1173, 1201, 1203, 1208, 1222, 1242, 1245, 1261, 1278, 1302, 1316, 1327, 1332, 1340, 1356, 1363, 1380, 1396, 1402, 1405, 1413, 1439, 1475, 1482, 1483, 1490, 1509, 1511, 1515, 1532, 1622, 1650, 1684, 3012, 3017, 3020, 3028, 3049, 3054, 3055, 3067, 3070, 3075, 3102, 3146, 3168, 3173, 3180, 3190, 3197, 3207, 3540, 3552
Zero-point energy: 207.7 kcal/mol
Entropy at 298.15 K (vibrations below 60 cm^-1 counted as 60): 520.3 J/(mol K)
Rotational constants (GHz): 0.972, 0.217, 0.195

C(=C/[C@@H]1O[C@H]2CCCNCN[C@@H]12)/c1ccccc1, C15H20N2O:

Harmonic vibrations (cm^-1): 25, 42, 56, 81, 123, 150, 182, 197, 213, 257, 272, 289, 327, 362, 400, 416, 428, 438, 484, 511, 532, 563, 617, 627, 662, 704, 714, 732, 744, 776, 790, 814, 830, 857, 869, 899, 931, 948, 956, 994, 997, 1004, 1011, 1014, 1014, 1018, 1041, 1051, 1068, 1078, 1106, 1115, 1138, 1162, 1164, 1172, 1199, 1206, 1211, 1212, 1233, 1243, 1252, 1278, 1294, 1313, 1321, 1329, 1349, 1355, 1366, 1381, 1397, 1401, 1411, 1422, 1446, 1472, 1482, 1483, 1489, 1500, 1504, 1522, 1534, 1623, 1650, 1690, 2978, 2982, 3014, 3024, 3026, 3054, 3063, 3071, 3071, 3076, 3086, 3145, 3167, 3172, 3175, 3185, 3193, 3205, 3529, 3564
Zero-point energy: 207.7 kcal/mol
Entropy at 298.15 K (vibrations below 60 cm^-1 counted as 60): 520.0 J/(mol K)
Rotational constants (GHz): 0.861, 0.217, 0.195

C(=C\[C@@H]1O[C@@H]2CCCNCN[C@H]12)/c1ccccc1, C15H20N2O:

Harmonic vibrations (cm^-1): 19, 22, 39, 86, 117, 142, 174, 197, 222, 253, 266, 299, 304, 377, 404, 408, 409, 479, 490, 507, 521, 548, 568, 627, 667, 693, 703, 730, 757, 790, 826, 840, 850, 855, 856, 871, 901, 929, 932, 978, 987, 994, 999, 1008, 1014, 1018, 1050, 1051, 1074, 1089, 1098, 1127, 1152, 1153, 1172, 1179, 1190, 1199, 1216, 1222, 1240, 1257, 1274, 1293, 1299, 1318, 1323, 1332, 1338, 1346, 1361, 1370, 1382, 1391, 1398, 1416, 1430, 1474, 1482, 1483, 1495, 1499, 1506, 1523, 1532, 1626, 1650, 1705, 2968, 2986, 3006, 3023, 3026, 3048, 3064, 3080, 3081, 3082, 3095, 3162, 3166, 3174, 3179, 3189, 3197, 3208, 3541, 3563
Zero-point energy: 207.6 kcal/mol
Entropy at 298.15 K (vibrations below 60 cm^-1 counted as 60): 521.8 J/(mol K)
Rotational constants (GHz): 0.855, 0.194, 0.187